Computed electron affinities of radicals (gas phase, 298.15 K, ±0.5 kcal/mol)

| radical | anion | electron affinity (kcal/mol) |
| --- | --- | --- |
| [O]Cc1cnccc1CO | [O-]Cc1cnccc1CO | 71.2 |
| [O]Cc1ccncc1CO | [O-]Cc1ccncc1CO | 71.9 |